Geometry (calculated, isolated molecules, Å, at the energy minimum)

**O=CN(Cc1ccc([N+](=O)[O-])cc1)CC1CCC1, C13H16N2O3**

34
C13H16N2O3
O -1.5802 -3.3496 -0.5429
C -2.0925 -2.2691 -0.3179
N -1.6508 -1.3763 0.6015
C -0.5173 -1.7301 1.4382
C 0.8051 -1.2110 0.9278
C 1.2206 -1.5176 -0.3703
C 2.4233 -1.0288 -0.8579
C 3.2045 -0.2378 -0.0270
N 4.4706 0.2980 -0.5423
O 4.7718 0.0292 -1.6956
O 5.1447 0.9837 0.2126
C 2.8306 0.0683 1.2704
C 1.6202 -0.4265 1.7402
C -2.2535 -0.0599 0.7205
C -1.4426 1.0418 0.0700
C -2.1095 2.4266 -0.0936
C -1.4275 2.5340 -1.4752
C -1.2585 0.9982 -1.4625
H -2.9861 -1.9150 -0.8514
H -0.7017 -1.3458 2.4425
H -0.4898 -2.8187 1.4797
H 0.5968 -2.1451 -0.9925
H 2.7622 -1.2486 -1.8579
H 3.4714 0.6841 1.8814
H 1.3041 -0.1896 2.7477
H -2.4166 0.1557 1.7801
H -3.2355 -0.1053 0.2446
H -0.4736 1.1486 0.5591
H -3.1911 2.3242 -0.1959
H -1.8932 3.1906 0.6493
H -1.9966 2.9754 -2.2889
H -0.4644 3.0355 -1.4010
H -2.1084 0.5048 -1.9384
H -0.3362 0.5759 -1.8545

Rotational constants (GHz): 0.597, 0.261, 0.220

**O=CN(Cc1ccccc1)CC1CCC1, C13H17NO**

32
C13H17NO
O -0.4414 -3.3470 1.2966
C 0.2387 -2.3857 1.6045
N 0.9085 -1.5912 0.7361
C 0.8737 -1.9028 -0.6835
C -0.1489 -1.1124 -1.4621
C -1.4925 -1.1407 -1.0851
C -2.4336 -0.4062 -1.7950
C -2.0456 0.3589 -2.8921
C -0.7115 0.3819 -3.2787
C 0.2311 -0.3515 -2.5636
C 1.6018 -0.4023 1.1968
C 0.8453 0.8861 0.9469
C -0.5066 1.0853 1.6655
C -0.1175 2.5655 1.8781
C 1.3566 2.1650 1.6490
H 0.3786 -2.0726 2.6496
H 0.6548 -2.9671 -0.7586
H 1.8684 -1.7209 -1.0940
H -1.7928 -1.7456 -0.2395
H -3.4725 -0.4344 -1.4974
H -2.7803 0.9281 -3.4439
H -0.4030 0.9698 -4.1318
H 1.2721 -0.3265 -2.8615
H 1.7632 -0.5134 2.2715
H 2.5869 -0.3665 0.7232
H 0.7261 1.0649 -0.1220
H -1.4133 0.8630 1.1085
H -0.5247 0.5430 2.6130
H -0.4868 3.1891 1.0658
H -0.3757 3.0274 2.8277
H 1.9941 2.8409 1.0839
H 1.8469 1.9176 2.5922

Rotational constants (GHz): 0.694, 0.520, 0.380